# Bond dissociation enthalpies (calculated, isolated molecules, 298.15 K, some bonds left out, ±0.5 kcal/mol)

## COC(=O)CNC(=O)CC(C)(C)C

| bond | radicals formed | bond dissociation enthalpy (kcal/mol) |
| --- | --- | --- |
| N-H | COC(=O)C[N]C(=O)CC(C)(C)C + [H] (hydrogen atom) | 109.7 |
| C-H | [CH2]C(C)(C)CC(=O)NCC(=O)OC + [H] (hydrogen atom) | 102.5 |
| C-O | C[O] (methoxy radical) + CC(C)(C)CC(=O)NC[C]=O | 102.2 |
| C-H | [CH2]OC(=O)CNC(=O)CC(C)(C)C + [H] (hydrogen atom) | 100.0 |
| C-N | COC(=O)C[NH] + CC(C)(C)C[C]=O | 96.6 |
| C-H | COC(=O)CNC(=O)[CH]C(C)(C)C + [H] (hydrogen atom) | 95.2 |
| C-N | [CH2]C(=O)OC + CC(C)(C)CC([NH])=O | 92.6 |
| C-O | [CH3] (methyl radical) + CC(C)(C)CC(=O)NCC([O])=O | 89.4 |
| C-C | COC(=O)CN[C]=O + [CH2]C(C)(C)C | 88.9 |
| C-C | CO[C]=O + [CH2]NC(=O)CC(C)(C)C | 87.4 |
| C-C | COC(=O)CNC(=O)C[C](C)C + [CH3] (methyl radical) | 87.2 |
| C-C | [CH2]C(=O)NCC(=O)OC + C[C](C)C (tert-butyl radical) | 84.5 |
| C-H | COC(=O)[CH]NC(=O)CC(C)(C)C + [H] (hydrogen atom) | 83.9 |

## N#CCS(=O)(=O)NC[N+](=O)[O-]

| bond | radicals formed | bond dissociation enthalpy (kcal/mol) |
| --- | --- | --- |
| C-C | [C]#N + [CH2]S(=O)(=O)NC[N+](=O)[O-] | 117.0 |
| N-H | N#CCS(=O)(=O)[N]C[N+](=O)[O-] + [H] (hydrogen atom) | 109.0 |
| C-H | N#C[CH]S(=O)(=O)NC[N+](=O)[O-] + [H] (hydrogen atom) | 96.8 |
| C-H | N#CCS(=O)(=O)N[CH][N+](=O)[O-] + [H] (hydrogen atom) | 92.7 |
| C-N | N#CCS([NH])(=O)=O + [CH2][N+](=O)[O-] | 91.1 |
| N-S | N#CC[S](=O)=O + [NH]C[N+](=O)[O-] | 75.8 |
| C-S | [CH2]C#N + O=[N+]([O-])CN[S](=O)=O | 63.2 |
| C-N | [CH2]NS(=O)(=O)CC#N + O=[N+][O-] | 56.2 |

## CC(=O)Nc1nc(C(N)=O)cs1

| bond | radicals formed | bond dissociation enthalpy (kcal/mol) |
| --- | --- | --- |
| C-H | CC(=O)Nc1nc(C(N)=O)[c]s1 + [H] (hydrogen atom) | 120.4 |
| N-H | CC(=O)Nc1nc(C([NH])=O)cs1 + [H] (hydrogen atom) | 115.4 |
| C-N | CC([NH])=O + NC(=O)c1cs[c]n1 | 113.1 |
| C-C | CC(=O)Nc1n[c]cs1 + N[C]=O | 106.1 |
| C-N | CC(=O)Nc1nc([C]=O)cs1 + [NH2] (amino radical) | 102.8 |
| C-H | [CH2]C(=O)Nc1nc(C(N)=O)cs1 + [H] (hydrogen atom) | 97.9 |
| N-H | CC(=O)[N]c1nc(C(N)=O)cs1 + [H] (hydrogen atom) | 95.2 |
| C-C | [CH3] (methyl radical) + NC(=O)c1csc(N[C]=O)n1 | 91.2 |
| C-N | C[C]=O (acetyl radical) + [NH]c1nc(C(N)=O)cs1 | 81.6 |

## C=CCNC(=O)C(N)C(=O)O

| bond | radicals formed | bond dissociation enthalpy (kcal/mol) |
| --- | --- | --- |
| N-H | C=CC[N]C(=O)C(N)C(=O)O + [H] (hydrogen atom) | 115.6 |
| C-O | C=CCNC(=O)C(N)[C]=O + [OH] (hydroxyl radical) | 114.8 |
| O-H | C=CCNC(=O)C(N)C([O])=O + [H] (hydrogen atom) | 114.6 |
| C-H | [CH]=CCNC(=O)C(N)C(=O)O + [H] (hydrogen atom) | 111.8 |
| C-H | C=[C]CNC(=O)C(N)C(=O)O + [H] (hydrogen atom) | 109.4 |
| C-N | C=CC[NH] + NC([C]=O)C(=O)O | 104.8 |
| N-H | C=CCNC(=O)C([NH])C(=O)O + [H] (hydrogen atom) | 101.4 |
| C-C | [CH]=C (vinyl radical) + [CH2]NC(=O)C(N)C(=O)O | 93.9 |
| C-N | [CH2]C=C (allyl radical) + [NH]C(=O)C(N)C(=O)O | 84.8 |
| C-N | C=CCNC(=O)[CH]C(=O)O + [NH2] (amino radical) | 83.7 |
| C-C | C=CCNC(=O)[CH]N + O=[C]O | 83.6 |
| C-H | C=C[CH]NC(=O)C(N)C(=O)O + [H] (hydrogen atom) | 80.0 |
| C-H | C=CCNC(=O)[C](N)C(=O)O + [H] (hydrogen atom) | 75.5 |
| C-C | C=CCN[C]=O + N[CH]C(=O)O | 72.9 |

## CC(=O)c1ccccc1C(C)=O

| bond | radicals formed | bond dissociation enthalpy (kcal/mol) |
| --- | --- | --- |
| C-H | CC(=O)c1[c]cccc1C(C)=O + [H] (hydrogen atom) | 113.0 |
| C-H | CC(=O)c1c[c]ccc1C(C)=O + [H] (hydrogen atom) | 112.9 |
| C-H | [CH2]C(=O)c1ccccc1C(C)=O + [H] (hydrogen atom) | 96.4 |
| C-C | C[C]=O (acetyl radical) + CC(=O)c1[c]cccc1 | 91.8 |